Reaction enthalpies from bond strengths (calculated, gas phase, 298.15 K, bond dissociation enthalpies in kcal/mol, from a machine-learned potential, ±0.5 kcal/mol)

NCc1nccc(N)n1 + CCl → C + Nc1ccnc(C(N)Cl)n1; broken H-C in NCc1nccc(N)n1 77.2, C-Cl in CCl 83.6; formed H-C in C 104.7, C-Cl in Nc1ccnc(C(N)Cl)n1 66.2; ΔH 160.8 - 170.9 = -10.1 kcal/mol